Calculated reaction energies (isolated molecules, 298.15 K, ±0.6 kcal/mol):

| reaction | ΔH (kcal/mol) | Gibbs energy of reaction (kcal/mol) |
| --- | --- | --- |
| O=C(O)C1OC1C(F)F + methanol (CO) → COC(=O)C1OC1C(F)F + water (O) | -5.7 | -4.2 |